## Calculated isomers (gas phase, 298.15 K)

### C7H11NO4 (±0.9 kJ/mol)

isomer: ΔH relative to the lowest isomer listed (kJ/mol)
CC(=O)O[C@@H]1NC(=O)[C@@H]1CCO: 1.9
CC(=O)O[C@@H]1NC(=O)[C@H]1CCO: 0.0

### C5H6N2O2 (±0.8 kJ/mol)

COC(=O)/C=C/C=[N+]=[N-]: 4.0
COC(=O)/C=C\C=[N+]=[N-]: 0.0

### C5H9BrO3 (±1.7 kJ/mol)

COCC(=O)C[C@@H](O)Br: 101.3
COC[C@@H](Br)C(=O)OC: 85.3
COCCC(=O)OCBr: 79.1
O=C(CBr)[C@@H](O)CCO: 67.2
COC(=O)[C@@H](Br)CCO: 38.7
CC(=O)OCC[C@@H](O)Br: 0.0